# Isomers, computed (gas phase, 298.15 K)

## C7H8BBrCl3FN2O2S (±0.3 kcal/mol)

| isomer | relative enthalpy (kcal/mol) |
| --- | --- |
| C[C@](CB(O)O)(n1c(Cl)nc(Cl)c1F)[C@](S)(Cl)Br | 0.6 |
| C[C@](CB(O)O)(n1c(Cl)nc(Cl)c1F)[C@@](S)(Cl)Br | 0.0 |

## C10H16NO2P (±0.6 kcal/mol)

| isomer | relative enthalpy (kcal/mol) |
| --- | --- |
| CP(C)[C@](N)(O)COc1ccccc1 | 17.6 |
| CP(C)[C@H]1C(=O)NC(=O)[C@@H]1C1CCC1 | 0.0 |

## C6H8O3 (±0.19 kcal/mol)

| isomer | relative enthalpy (kcal/mol) |
| --- | --- |
| C#C[C@H]1CO[C@H](OO)C1 | 0.2 |
| C#C[C@H]1CO[C@@H](OO)C1 | 0.0 |

## C7H11F3O4S (±0.7 kcal/mol)

| isomer | relative enthalpy (kcal/mol) |
| --- | --- |
| CS(=O)(=O)[C@H]1C[C@H](OC(F)(F)F)CCO1 | 0.8 |
| C[C@H](COC(F)(F)F)OC(=O)C[S@@](C)=O | 0.0 |

## C11H15NO (±0.6 kcal/mol)

| isomer | relative enthalpy (kcal/mol) |
| --- | --- |
| C=C[C@H](N)Cc1ccc(OC)cc1 | 12.1 |
| C=CC[C@H](N)COc1ccccc1 | 11.5 |
| C=CCC[C@H](N)Oc1ccccc1 | 6.6 |
| Nc1ccc(C[C@H](O)C2CC2)cc1 | 5.0 |
| C=CCC[C@H](O)c1ccc(N)cc1 | 0.0 |

## C8H7N3O3 (±0.6 kcal/mol)

| isomer | relative enthalpy (kcal/mol) |
| --- | --- |
| CC(=O)C#CCOC(=O)c1cnn[nH]1 | 57.6 |
| O=[N+]([O-])c1nc2ccc(CO)cc2[nH]1 | 55.1 |
| O=[N+]([O-])c1ccc2nc(CO)[nH]c2c1 | 45.6 |
| N#CNC(=O)c1ncc(O)cc1CO | 0.0 |

## C9H20N4O8S2 (±0.3 kcal/mol)

| isomer | relative enthalpy (kcal/mol) |
| --- | --- |
| CS(=O)(=O)[C@]1(C(=O)O)CN[C@@H](NN)[C@H]([C@H](O)CS(N)(=O)=O)CO1 | 5.5 |
| CS(=O)(=O)[C@]1(C(=O)O)CN[C@H](NN)[C@H]([C@@H](O)CS(N)(=O)=O)CO1 | 2.7 |
| CS(=O)(=O)[C@]1(C(=O)O)CN[C@H](NN)[C@H]([C@H](O)CS(N)(=O)=O)CO1 | 2.0 |
| CS(=O)(=O)[C@]1(C(=O)O)CN[C@H](NN)[C@@H]([C@H](O)CS(N)(=O)=O)CO1 | 0.0 |

## C9H15NO3S (±0.2 kcal/mol)

| isomer | relative enthalpy (kcal/mol) |
| --- | --- |
| CC(=O)CCO[C@H]1CC[C@H](C(N)=O)S1 | 2.6 |
| CC(=O)CCO[C@H]1CC[C@@H](C(N)=O)S1 | 0.0 |